# Deprotonation enthalpies, calculated (gas phase, 298.15 K, ±0.5 kcal/mol)

## NC1CCCC(O)O1

| ion formed | atom | deprotonation enthalpy (kcal/mol) |
| --- | --- | --- |
| NC1CCCC([O-])O1 | O | 362.9 |

## NC1CCCC([N+](=O)[O-])O1

| ion formed | atom | deprotonation enthalpy (kcal/mol) |
| --- | --- | --- |
| NC1CCC[C-]([N+](=O)[O-])O1 | C | 357.8 |